Conformers, calculated (gas phase, atoms numbered as in the SMILES, hydrogens last, ±0.4 kJ/mol)

CC(C)(C)NC(=S)N[Si](C)(C)C:

conformer,shape,ΔE (kJ/mol)
1,C1-C2-N5-C6 63°; C2-N5-C6-S7 -180°; N5-C6-N8-Si9 180°; C6-N8-Si9-C10 -64°,0.00
2,C1-C2-N5-C6 62°; C2-N5-C6-S7 0°; N5-C6-N8-Si9 -179°; C6-N8-Si9-C10 64°,0.60
3,C1-C2-N5-C6 -178°; C2-N5-C6-S7 -3°; N5-C6-N8-Si9 -30°; C6-N8-Si9-C10 71°,5.24

CC(=O)OCS(C)(=O)=O:

conformer,shape,ΔE (kJ/mol)
1,C1-C2-O4-C5 176°; C2-O4-C5-S6 -77°; O4-C5-S6-C7 105°,0.00
2,C1-C2-O4-C5 178°; C2-O4-C5-S6 -78°; O4-C5-S6-C7 103°,0.21
3,C1-C2-O4-C5 178°; C2-O4-C5-S6 93°; O4-C5-S6-C7 -77°,0.30
4,C1-C2-O4-C5 171°; C2-O4-C5-S6 -100°; O4-C5-S6-C7 -65°,1.80
5,C1-C2-O4-C5 -178°; C2-O4-C5-S6 170°; O4-C5-S6-C7 60°,5.14

CC[C@@H]1C[C@@H]1/C=C/C(F)F:

conformer,shape,ΔE (kJ/mol)
1,C1-C2-C3-C4 150°; C4-C5-C6-C7 148°; C6-C7-C8-F9 122°,0.00
2,C1-C2-C3-C4 155°; C4-C5-C6-C7 8°; C6-C7-C8-F9 119°,3.09
3,C1-C2-C3-C4 151°; C4-C5-C6-C7 146°; C6-C7-C8-F9 124°,3.15
4,C1-C2-C3-C4 -82°; C4-C5-C6-C7 16°; C6-C7-C8-F9 119°,4.63
5,C1-C2-C3-C4 -88°; C4-C5-C6-C7 -147°; C6-C7-C8-F9 121°,12.15

CC[C@@H]1C[C@H]1/C=C\C(F)F:

conformer,shape,ΔE (kJ/mol)
1,C1-C2-C3-C4 155°; C4-C5-C6-C7 113°; C6-C7-C8-F9 136°,0.00
2,C1-C2-C3-C4 -83°; C4-C5-C6-C7 118°; C6-C7-C8-F9 135°,0.34
3,C1-C2-C3-C4 154°; C4-C5-C6-C7 -46°; C6-C7-C8-F9 -135°,0.88
4,C1-C2-C3-C4 38°; C4-C5-C6-C7 117°; C6-C7-C8-F9 -109°,6.06
5,C1-C2-C3-C4 154°; C4-C5-C6-C7 36°; C6-C7-C8-F9 -123°,7.33

CC(C)CN(C)C(=O)CN(C)C:

conformer,shape,ΔE (kJ/mol)
1,C1-C2-C4-N5 -176°; C2-C4-N5-C6 65°; C4-N5-C7-O8 170°; N5-C7-C9-N10 -60°; C7-C9-N10-C11 176°,0.00
2,C1-C2-C4-N5 -59°; C2-C4-N5-C6 106°; C4-N5-C7-O8 5°; N5-C7-C9-N10 64°; C7-C9-N10-C11 62°,2.71
3,C1-C2-C4-N5 -177°; C2-C4-N5-C6 -99°; C4-N5-C7-O8 175°; N5-C7-C9-N10 77°; C7-C9-N10-C11 65°,4.67
4,C1-C2-C4-N5 60°; C2-C4-N5-C6 86°; C4-N5-C7-O8 2°; N5-C7-C9-N10 74°; C7-C9-N10-C11 -174°,6.71
5,C1-C2-C4-N5 -176°; C2-C4-N5-C6 66°; C4-N5-C7-O8 172°; N5-C7-C9-N10 -178°; C7-C9-N10-C11 -66°,7.04

COC(S)(COC(F)(F)F)OC:

conformer,shape,ΔE (kJ/mol)
1,C1-O2-C3-S4 177°; O2-C3-S4-H16 171°; O2-C3-C5-O6 -74°; C3-C5-O6-C7 -179°; C5-O6-C7-F8 -180°,0.00
2,C1-O2-C3-S4 -66°; O2-C3-S4-H16 139°; O2-C3-C5-O6 -56°; C3-C5-O6-C7 178°; C5-O6-C7-F8 179°,2.21
3,C1-O2-C3-S4 179°; O2-C3-S4-H16 22°; O2-C3-C5-O6 169°; C3-C5-O6-C7 -176°; C5-O6-C7-F8 61°,3.32
4,C1-O2-C3-S4 -73°; O2-C3-S4-H16 -55°; O2-C3-C5-O6 -76°; C3-C5-O6-C7 80°; C5-O6-C7-F8 -89°,5.63
5,C1-O2-C3-S4 76°; O2-C3-S4-H16 -45°; O2-C3-C5-O6 -51°; C3-C5-O6-C7 -178°; C5-O6-C7-F8 60°,5.68